## Calculated reaction energies (gas phase, 298.15 K, ±0.8 kcal/mol)

reaction	ΔH (kcal/mol)	Gibbs energy of reaction (kcal/mol)	log10 K
CCOc1nc(C)sc1C + methane (C) → ethane (CC) + COc1nc(C)sc1C	5.8	4.9	-3.6
CCOc1nc(C)sc1C + chlorine (ClCl) → Cc1nc(OCCCl)c(C)s1 + hydrogen chloride (Cl)	-27.6	-26.6	19.5
CCOc1nc(F)n[nH]1 + chlorine (ClCl) → CC(Cl)Oc1nc(F)n[nH]1 + hydrogen chloride (Cl)	-30.1	-29.1	21.3
CCOc1nc(F)n[nH]1 + chlorine (ClCl) → Fc1n[nH]c(OCCCl)n1 + hydrogen chloride (Cl)	-26.5	-25.4	18.6
CCOc1nc(NC(=O)Nc2cc[nH]c2)c[nH]1 + chlorine (ClCl) → O=C(Nc1cc[nH]c1)Nc1c[nH]c(OCCCl)n1 + hydrogen chloride (Cl)	-27.0	-25.8	18.9
CCOc1nc(NC(=O)Nc2cc[nH]c2)c[nH]1 + water (O) → CCOc1nc(N)c[nH]1 + O=C(O)Nc1cc[nH]c1	4.2	1.7	-1.3
CCOc1nc(NC(C)=O)cc(C(O)c2nnc3[nH]nnc3n2)n1 + water (O) → acetic acid (CC(=O)O) + CCOc1nc(N)cc(C(O)c2nnc3[nH]nnc3n2)n1	-1.1	-3.0	2.2
CCOc1nc(NC(C)=O)cc(C(O)c2nnc3[nH]nnc3n2)n1 + methane (C) → ethane (CC) + CCOc1nc(NC=O)cc(C(O)c2nnc3[nH]nnc3n2)n1	9.6	9.2	-6.8